## Conformers, computed (isolated molecules, atoms numbered as in the SMILES, hydrogens last, machine-learned potential, ±0.1 kcal/mol)

### CCC(=O)/C=C(/O)OC(C)=O

conformer	shape	ΔE (kcal/mol)
1	C1-C2-C3-O4 -1°; C2-C3-C5-C6 -177°; C5-C6-O7-H18 176°; C5-C6-O8-C9 -63°; C6-O8-C9-C10 161°	0.00
2	C1-C2-C3-O4 0°; C2-C3-C5-C6 180°; C5-C6-O7-H18 -180°; C5-C6-O8-C9 179°; C6-O8-C9-C10 -179°; hydrogen bond O7-H···O11 1.70 Å	0.78
3	C1-C2-C3-O4 103°; C2-C3-C5-C6 174°; C5-C6-O7-H18 -176°; C5-C6-O8-C9 64°; C6-O8-C9-C10 -160°	1.00
4	C1-C2-C3-O4 0°; C2-C3-C5-C6 0°; C5-C6-O7-H18 179°; C5-C6-O8-C9 -179°; C6-O8-C9-C10 180°; hydrogen bond O7-H···O11 1.71 Å	1.60
5	C1-C2-C3-O4 -102°; C2-C3-C5-C6 -177°; C5-C6-O7-H18 -170°; C5-C6-O8-C9 170°; C6-O8-C9-C10 -179°; hydrogen bond O7-H···O11 1.71 Å	1.74

### CCC(=O)/C=C(\O)OC(C)=O

conformer	shape	ΔE (kcal/mol)
1	C1-C2-C3-O4 0°; C2-C3-C5-C6 -180°; C5-C6-O7-H18 0°; C5-C6-O8-C9 4°; C6-O8-C9-C10 179°; hydrogen bond O7-H···O4 1.57 Å	0.00
2	C1-C2-C3-O4 1°; C2-C3-C5-C6 180°; C5-C6-O7-H18 -1°; C5-C6-O8-C9 111°; C6-O8-C9-C10 173°; hydrogen bond O7-H···O4 1.61 Å	0.25
3	C1-C2-C3-O4 41°; C2-C3-C5-C6 -178°; C5-C6-O7-H18 -1°; C5-C6-O8-C9 15°; C6-O8-C9-C10 -178°; hydrogen bond O7-H···O4 1.53 Å	0.50
4	C1-C2-C3-O4 -62°; C2-C3-C5-C6 -179°; C5-C6-O7-H18 0°; C5-C6-O8-C9 3°; C6-O8-C9-C10 180°; hydrogen bond O7-H···O4 1.52 Å	0.56
5	C1-C2-C3-O4 -100°; C2-C3-C5-C6 -178°; C5-C6-O7-H18 0°; C5-C6-O8-C9 -22°; C6-O8-C9-C10 176°; hydrogen bond O7-H···O4 1.55 Å	0.62

### N[C@H](C[N+](=O)[O-])C(=O)NCC1CC1

conformer	shape	ΔE (kcal/mol)
1	H14-N1-C2-C3 -78°; N1-C2-C3-N4 57°; C2-C3-N4-O5 52°; N1-C2-C7-O8 164°; C2-C7-N9-C10 -176°	0.00
2	H14-N1-C2-C3 -74°; N1-C2-C3-N4 -66°; C2-C3-N4-O5 8°; N1-C2-C7-O8 162°; C2-C7-N9-C10 173°; hydrogen bond N1-H···O5 2.24 Å; hydrogen bond N9-H···N1 2.17 Å	0.16
3	H14-N1-C2-C3 49°; N1-C2-C3-N4 -64°; C2-C3-N4-O5 -177°; N1-C2-C7-O8 161°; C2-C7-N9-C10 -178°; hydrogen bond N1-H···O6 2.24 Å	0.35
4	H14-N1-C2-C3 -78°; N1-C2-C3-N4 56°; C2-C3-N4-O5 -123°; N1-C2-C7-O8 161°; C2-C7-N9-C10 -179°	0.87
5	H14-N1-C2-C3 87°; N1-C2-C3-N4 177°; C2-C3-N4-O5 -46°; N1-C2-C7-O8 30°; C2-C7-N9-C10 -167°	1.09

### O=C(Nc1[nH]nc2nccnc12)c1ccc2ccccc2c1

conformer	shape	ΔE (kcal/mol)
1	O1-C2-N3-C4 1°; C2-N3-C4-N5 2°; O1-C2-C13-C14 23°; hydrogen bond N5-H···O1 2.08 Å	0.00
2	O1-C2-N3-C4 0°; C2-N3-C4-N5 -1°; O1-C2-C13-C14 160°; hydrogen bond N5-H···O1 2.08 Å	0.08